Computed bond strengths (isolated molecules, 298.15 K, machine-learned potential, ±0.5 kcal/mol)

C=COC(C#CC)C=C:

bond: radicals formed | bond dissociation enthalpy (kcal/mol)
C-C: [C]#CC(C=C)OC=C + methyl radical, [CH3] | 126.3
C-H: [CH]=COC(C#CC)C=C + hydrogen atom, [H] | 113.2
C-H: [CH]=CC(C#CC)OC=C + hydrogen atom, [H] | 111.9
C-H: C=[C]C(C#CC)OC=C + hydrogen atom, [H] | 110.6
C-H: C=[C]OC(C#CC)C=C + hydrogen atom, [H] | 109.9
C-C: C=C[CH]OC=C + [C]#CC | 105.0
C-O: vinyl radical, [CH]=C + C=CC([O])C#CC | 101.5
C-H: [CH2]C#CC(C=C)OC=C + hydrogen atom, [H] | 91.4
C-C: C=CO[CH]C#CC + vinyl radical, [CH]=C | 87.5
C-H: C=CO[C](C#CC)C=C + hydrogen atom, [H] | 76.2
C-O: C=C[O] + C=C[CH]C#CC | 41.6

C#CCC(N)(O)CC(C)=O:

C-H: [C]#CCC(N)(O)CC(C)=O + hydrogen atom, [H] | 132.9
C-C: [C]#C + [CH2]C(N)(O)CC(C)=O | 126.5
O-H: C#CCC(N)([O])CC(C)=O + hydrogen atom, [H] | 109.0
N-H: C#CCC([NH])(O)CC(C)=O + hydrogen atom, [H] | 103.2
C-H: C#CCC(N)(O)CC([CH2])=O + hydrogen atom, [H] | 96.9
C-O: C#CC[C](N)CC(C)=O + hydroxyl radical, [OH] | 95.7
C-H: C#CCC(N)(O)[CH]C(C)=O + hydrogen atom, [H] | 94.8
C-H: C#C[CH]C(N)(O)CC(C)=O + hydrogen atom, [H] | 90.5
C-N: C#CC[C](O)CC(C)=O + amino radical, [NH2] | 87.8
C-C: C#CCC(N)(O)C[C]=O + methyl radical, [CH3] | 86.4
C-C: C#CCC([CH2])(N)O + acetyl radical, C[C]=O | 86.3
C-C: C#CC[C](N)O + [CH2]C(C)=O | 82.3
C-C: C#C[CH2] + CC(=O)C[C](N)O | 75.1

COC(CCC(=O)O)OC:

C-O: COC(CC[C]=O)OC + hydroxyl radical, [OH] | 109.5
O-H: COC(CCC([O])=O)OC + hydrogen atom, [H] | 109.2
C-H: COC([CH]CC(=O)O)OC + hydrogen atom, [H] | 100.2
C-H: CO[C](CCC(=O)O)OC + hydrogen atom, [H] | 96.0
C-H: [CH2]OC(CCC(=O)O)OC + hydrogen atom, [H] | 95.9
C-H: COC(C[CH]C(=O)O)OC + hydrogen atom, [H] | 94.3
C-C: [CH2]CC(OC)OC + O=[C]O | 92.8
C-C: CO[CH]OC + [CH2]CC(=O)O | 88.9
C-O: methoxy radical, C[O] + CO[CH]CCC(=O)O | 88.4
C-C: [CH2]C(OC)OC + [CH2]C(=O)O | 87.3
C-O: methyl radical, [CH3] + COC([O])CCC(=O)O | 81.8

CC(C)(CCN)C(F)(F)F:

C-F: CC(C)(CCN)[C](F)F + fluorine atom, [F] | 127.1
C-H: [CH2]C(C)(CCN)C(F)(F)F + hydrogen atom, [H] | 102.7
N-H: CC(C)(CC[NH])C(F)(F)F + hydrogen atom, [H] | 99.8
C-H: CC(C)([CH]CN)C(F)(F)F + hydrogen atom, [H] | 99.4
C-C: C[C](C)CCN + F[C](F)F | 97.6
C-H: CC(C)(C[CH]N)C(F)(F)F + hydrogen atom, [H] | 90.6
C-C: methyl radical, [CH3] + C[C](CCN)C(F)(F)F | 87.2
C-C: C[C](C)C(F)(F)F + [CH2]CN | 87.0
C-N: [CH2]CC(C)(C)C(F)(F)F + amino radical, [NH2] | 84.6
C-C: [CH2]C(C)(C)C(F)(F)F + [CH2]N | 81.5

C=C[SiH2]CC#CC:

C-C: [CH2][SiH2]C=C + [C]#CC | 123.5
C-C: [C]#CC[SiH2]C=C + methyl radical, [CH3] | 123.3
C-H: [CH]=C[SiH2]CC#CC + hydrogen atom, [H] | 107.5
C-H: C=[C][SiH2]CC#CC + hydrogen atom, [H] | 102.5
C-Si: vinyl radical, [CH]=C + CC#CC[SiH2] | 98.4
Si-H: C=C[SiH]CC#CC + hydrogen atom, [H] | 92.0
C-H: [CH2]C#CC[SiH2]C=C + hydrogen atom, [H] | 90.2
C-H: C=C[SiH2][CH]C#CC + hydrogen atom, [H] | 87.9
C-Si: C=C[SiH2] + [CH2]C#CC | 75.8

O=C(CCO)COC(F)(F)F:

C-F: O=C(CCO)CO[C](F)F + fluorine atom, [F] | 128.2
O-H: [O]CCC(=O)COC(F)(F)F + hydrogen atom, [H] | 107.6
C-O: [O]CC(=O)CCO + F[C](F)F | 102.9
C-O: [CH2]CC(=O)COC(F)(F)F + hydroxyl radical, [OH] | 95.7
C-H: O=C(C[CH]O)COC(F)(F)F + hydrogen atom, [H] | 95.4
C-H: O=C([CH]CO)COC(F)(F)F + hydrogen atom, [H] | 93.1
C-H: O=C([CH]OC(F)(F)F)CCO + hydrogen atom, [H] | 89.7
C-O: [CH2]C(=O)CCO + [O]C(F)(F)F | 89.5
C-C: O=[C]COC(F)(F)F + [CH2]CO | 88.0
C-C: O=[C]CCO + [CH2]OC(F)(F)F | 82.4
C-C: [CH2]C(=O)COC(F)(F)F + [CH2]O | 82.1

CSc1ccc2ccc(-c3ccccc3)nc2c1:

C-H: CSc1[c]c2nc(-c3ccccc3)ccc2cc1 + hydrogen atom, [H] | 114.4
C-H: CSc1[c]cc2ccc(-c3ccccc3)nc2c1 + hydrogen atom, [H] | 113.6
C-C: CSc1ccc2cc[c]nc2c1 + phenyl radical, [c]1ccccc1 | 113.3
C-H: CSc1ccc2ccc(-c3[c]cccc3)nc2c1 + hydrogen atom, [H] | 113.1
C-H: CSc1ccc2ccc(-c3cc[c]cc3)nc2c1 + hydrogen atom, [H] | 112.8
C-H: CSc1c[c]c2ccc(-c3ccccc3)nc2c1 + hydrogen atom, [H] | 112.8
C-H: CSc1ccc2ccc(-c3c[c]ccc3)nc2c1 + hydrogen atom, [H] | 112.4
C-H: CSc1ccc2[c]cc(-c3ccccc3)nc2c1 + hydrogen atom, [H] | 112.3
C-H: CSc1ccc2c[c]c(-c3ccccc3)nc2c1 + hydrogen atom, [H] | 111.7
C-H: [CH2]Sc1ccc2ccc(-c3ccccc3)nc2c1 + hydrogen atom, [H] | 94.5
C-S: C[S] + [c]1ccc2ccc(-c3ccccc3)nc2c1 | 87.5
C-S: methyl radical, [CH3] + [S]c1ccc2ccc(-c3ccccc3)nc2c1 | 68.5